Geometry, calculated (isolated molecules, Å, at the energy minimum)

25
C6H12O5S2
O 1.5543 1.1336 0.0306
H -2.2735 -1.3469 -0.2945
C -1.4919 0.5935 0.2402
H 0.9765 -0.2696 -2.3793
C 0.0836 0.2611 -2.6925
C -0.1505 -1.4282 0.1583
O -2.5076 0.1504 -2.6022
H 1.7668 0.7417 3.5113
H 0.8611 2.0036 2.6082
O -0.9454 0.3457 1.5399
C 0.1090 -0.5718 1.4071
H 0.7114 -1.4350 -0.5068
C 1.7333 1.3574 2.6169
H -0.9173 1.3707 -0.2630
H -2.5176 0.9196 0.3716
H -0.3613 -2.4580 0.4268
H 2.6487 1.9359 2.5192
H 0.0564 1.2574 -2.2642
S 1.6738 0.3072 1.2028
C -1.3764 -0.7523 -0.4704
H 0.1974 -1.1440 2.3292
S -1.3657 -0.6422 -2.2468
O -1.2263 -1.9776 -2.7490
H 0.0346 0.3107 -3.7785
O 2.7268 -0.6625 1.2849

Structure: CS(=O)(=O)[C@@H]1CO[C@H](S(C)(=O)=O)C1

20
C5H10O3S2
O -0.1196 1.7337 1.0562
H -1.2602 -1.8998 0.0725
H 1.8135 -0.5647 -1.7237
C -0.3999 -1.2972 0.3494
S -0.6285 1.4107 -0.2494
H -0.5619 -0.8501 1.3353
C 1.4901 -0.2360 -0.7394
H -2.7706 2.1942 0.1245
C -0.0523 -0.2150 -0.6869
H 2.7031 -1.9094 0.0170
H -2.7713 0.8659 -1.0663
C 1.8615 -1.2903 0.3127
S 2.3329 -0.5859 1.9233
O 0.7333 -2.1422 0.3749
O -0.3599 2.2860 -1.3512
H 1.9375 0.7336 -0.5383
H -0.4857 -0.4285 -1.6620
H 1.5146 0.4757 1.8764
H -2.5997 0.5106 0.6887
C -2.3771 1.2089 -0.1137

Structure: CS(=O)(=O)[C@@H]1CO[C@H](S)C1

17
C5H9BrOS
C 1.2487 0.8839 0.2433
H 0.3644 -0.7184 1.4919
S -1.3662 0.8620 1.0149
C 0.3773 -0.2820 -1.6215
H -2.5512 -1.1832 0.5968
C 1.6280 0.4458 -1.1685
H 0.5394 -1.0078 -2.4115
H 1.9273 1.2597 -1.8193
H 0.8727 1.9078 0.2122
O -0.0612 -0.9697 -0.4640
H -2.0779 -1.0394 2.3095
H 2.0856 0.8473 0.9331
H -0.3702 0.4561 -1.9360
C -2.4568 -0.5056 1.4406
C 0.1225 -0.0942 0.6346
Br 3.1467 -0.7802 -1.1350
H -3.4290 -0.0821 1.6791

Structure: CS[C@@H]1C[C@@H](Br)CO1

17
C5H9BrOS
C 2.7509 -0.7238 -0.5318
Br -2.8520 1.1368 1.9751
H -0.6529 -0.7911 1.6770
C -1.2129 -0.8860 0.7424
C -1.9472 0.4042 0.4277
C -0.8321 1.2987 -0.1101
H -1.1752 1.9550 -0.9052
H -0.4225 1.9128 0.6903
H 2.2997 -1.6995 -0.3760
H -2.7237 0.2333 -0.3106
C 0.2092 0.2770 -0.6092
H 0.3998 0.3327 -1.6788
S 1.7637 0.5503 0.2705
O -0.3379 -1.0138 -0.3681
H -1.8517 -1.7629 0.7769
H 3.7364 -0.7025 -0.0738
H 2.8483 -0.5210 -1.5964

Structure: CS[C@@H]1C[C@H](Br)CO1

18
C6H9NOS
C 0.9529 1.3935 -2.4635
S 0.8877 1.5865 -0.6739
C -0.6083 0.6024 -0.3637
C 0.2854 -1.4321 0.1689
H -1.8812 0.2564 1.3218
C -0.5476 -1.5547 2.5303
H -0.5779 1.4015 1.6823
H -0.0579 -2.4620 0.1840
H 1.8728 1.8606 -2.8041
H 1.0160 -0.3449 1.9049
C -0.8364 0.4971 1.1377
N -1.0419 -2.2405 3.3198
O -0.4929 -0.7339 -0.7955
H -1.4408 1.0392 -0.9100
H 0.9620 0.3387 -2.7239
H 1.3407 -1.3970 -0.1005
C 0.0626 -0.6985 1.5178
H 0.1047 1.8876 -2.9322

Structure: CS[C@@H]1C[C@@H](C#N)CO1

20
C6H10O3S
C -0.1107 -1.2380 -0.5268
H 1.5536 2.6834 -3.0634
H 0.8323 -1.4098 -1.0524
S 1.6342 1.5277 -1.0030
C 0.1795 0.9714 -0.0795
C 0.6500 0.2293 1.1871
H 0.8473 -1.9614 1.2878
O -1.7228 -0.6596 2.4476
H -0.4542 1.8307 0.1269
C 0.1339 -1.1967 0.9836
O -1.6091 -2.6940 1.5201
O -0.6127 0.0562 -0.8164
C 0.7897 2.3315 -2.3749
H 1.7358 0.2398 1.2630
C -1.1511 -1.4425 1.7369
H 0.2080 3.1807 -2.0224
H -2.4277 -2.7751 2.0254
H 0.2294 0.6746 2.0838
H -0.8493 -1.9683 -0.8411
H 0.1439 1.6202 -2.8821

Structure: CS[C@@H]1C[C@@H](C(=O)O)CO1